**Computed bond dissociation enthalpies (isolated molecules, 298.15 K, from a machine-learned potential, ±1.9 kJ/mol)**

**O=CCSSCCO**

bond	radicals formed	bond dissociation enthalpy (kJ/mol)
O-H	[O]CCSSCC=O + [H]	455.3
C-O	[CH2]CSSCC=O + [OH]	404.7
C-H	O=CCSSC[CH]O + [H]	399.2
C-H	O=CCSS[CH]CO + [H]	398.7
C-H	O=[C]CSSCCO + [H]	384.7
C-H	O=C[CH]SSCCO + [H]	367.6
C-C	[CH2]SSCC=O + [CH2]O	356.4
C-C	[CH]=O + [CH2]SSCCO	331.4
S-S	O=CC[S] + OCC[S]	285.4
C-S	O=CCS[S] + [CH2]CO	270.2
C-S	[CH2]C=O + OCCS[S]	226.7

**Oc1ccc(-c2ccccc2)nn1**

bond	radicals formed	bond dissociation enthalpy (kJ/mol)
C-C	Oc1cc[c]nn1 + [c]1ccccc1	486.0
C-O	[OH] + [c]1ccc(-c2ccccc2)nn1	484.6
C-H	Oc1ccc(-c2cc[c]cc2)nn1 + [H]	472.6
C-H	Oc1[c]cc(-c2ccccc2)nn1 + [H]	472.3
C-H	Oc1ccc(-c2c[c]ccc2)nn1 + [H]	471.6
C-H	Oc1ccc(-c2[c]cccc2)nn1 + [H]	466.0
C-H	Oc1c[c]c(-c2ccccc2)nn1 + [H]	462.6
O-H	[O]c1ccc(-c2ccccc2)nn1 + [H]	402.2

**CC(=O)NC=CCl**

bond	radicals formed	bond dissociation enthalpy (kJ/mol)
C-H	CC(=O)NC=[C]Cl + [H]	473.3
C-N	CC([NH])=O + [CH]=CCl	471.2
C-H	CC(=O)N[C]=CCl + [H]	464.7
C-H	[CH2]C(=O)NC=CCl + [H]	409.6
C-Cl	[CH]=CNC(C)=O + [Cl]	408.9
N-H	CC(=O)[N]C=CCl + [H]	399.6
C-C	[CH3] + O=[C]NC=CCl	376.8
C-N	C[C]=O + [NH]C=CCl	346.0